# Reaction energies, calculated (gas phase, 298.15 K, ±3 kJ/mol)

reaction	type	reaction enthalpy (kJ/mol)
CC(=O)OCC(N)COC(C)=O + chlorine (ClCl) → CC(=O)OCC(N)COC(=O)CCl + hydrogen chloride (Cl)	chlorination of a saturated carbon	-90.0
CC(=O)OCC(N)COC(C)=O + methane (C) → CC(=O)OCCN + ethyl acetate (CCOC(C)=O)	exchange of groups with methane	25.6
CC(=O)OCC(N)COC(C)=O + methane (C) → CC(=O)OCC(C)N + methyl acetate (COC(C)=O)	exchange of groups with methane	23.1
CC(=O)OCC(N)COC(C)=O + chlorine (ClCl) → CC(=O)OCC(N)C(Cl)OC(C)=O + hydrogen chloride (Cl)	chlorination of a saturated carbon	-121.2
CC(=O)OCC(N)CS(C)(=O)=O + chlorine (ClCl) → CS(=O)(=O)CC(N)COC(=O)CCl + hydrogen chloride (Cl)	chlorination of a saturated carbon	-93.4
CC(=O)OCC(N)CS(C)(=O)=O + methane (C) → CC(=O)OCCN + CCS(C)(=O)=O	exchange of groups with methane	24.2
CC(=O)OCC(N)CS(C)(=O)=O + methane (C) → ethane (CC) + CS(=O)(=O)CC(N)COC=O	exchange of groups with methane	44.8
CC(=O)OCC(N)CS(C)(=O)=O + water (O) → acetic acid (CC(=O)O) + CS(=O)(=O)CC(N)CO	hydrolysis of the C(=O)-O bond	12.6